## Heats of reaction, calculated (isolated molecules, 298.15 K, from a machine-learned potential, ±0.03 eV)

reaction: type | ΔH (eV) | Gibbs energy of reaction (eV) | log10 K
- C=C(CCl)COC=CC=O + water (O) → C=C(CCl)COC=CC(O)O: hydration of the carbonyl group | -0.059 | 0.433 | -7.3
- C=C(CCl)COC=CC=O + water (O) → CC(O)(CCl)COC=CC=O: addition of water to the C=C bond | -0.687 | -0.177 | 3.0
- C=C(CCl)COC=CC=O + hydrogen peroxide (OO) → C=C(CCl)COC=CC(=O)O + water (O): oxidation of the C(=O)-H group with hydrogen peroxide | -3.752 | -3.689 | 62.4
- C=C(CCl)COC=CC=O + methylamine (CN) → C=C(CCl)COC=CC=NC + water (O): imine formation with methylamine | -0.136 | -0.069 | 1.2
- C=C(CCl)COC=CC=O + hydroxylamine (NO) → C=C(CCl)COC=CC=NO + water (O): oxime formation | -0.525 | -0.459 | 7.8
- C=C(CCl)COC=CC=O + hydrogen chloride (Cl) → C=C(CCl)COC(Cl)CC=O: addition of hydrogen chloride to the C=C bond | -0.438 | 0.021 | -0.4
- C=C(CCl)COC=CC=O + chlorine (ClCl) → C=C(COC=CC=O)C(Cl)Cl + hydrogen chloride (Cl): chlorination of a saturated carbon | -1.104 | -1.051 | 17.8
- C=C(CCl)COC=CC=O + water (O) → C=C(CCl)COC(O)CC=O: addition of water to the C=C bond | -0.442 | 0.049 | -0.8
- C=C(CCl)COC=CCO + hydrogen bromide (Br) → C=C(CCl)COCC(Br)CO: addition of hydrogen bromide to the C=C bond | -0.666 | -0.161 | 2.7
- C=C(CCl)COC=CCO + water (O) → C=C(CO)COC=CCO + hydrogen chloride (Cl): exchange of chlorine for hydroxyl | 0.340 | 0.336 | -5.7
- C=C(CCl)COC=CCO → C=C(CCl)COC=CC=O + hydrogen ([H][H]): loss of hydrogen from the alcohol | 0.522 | 0.155 | -2.6
- C=C(CCl)COC=CCO + hydrogen bromide (Br) → CC(Br)(CCl)COC=CCO: addition of hydrogen bromide to the C=C bond | -0.761 | -0.281 | 4.8
- C=C(CCl)COC=CCO + hydrogen ([H][H]) → C=C(CCl)COCCCO: hydrogenation of the C=C bond | -1.191 | -0.802 | 13.6
- C=C(CCl)COC=CCO + water (O) → C=C(CCl)COC(O)CCO: addition of water to the C=C bond | -0.672 | -0.172 | 2.9
- C=C(CCl)COC=CCO + chlorine (ClCl) → C=C(COC=CCO)C(Cl)Cl + hydrogen chloride (Cl): chlorination of a saturated carbon | -1.108 | -1.082 | 18.3
- C=C(CCl)COC=CCO + water (O) → OCC=COCC(CO)CCl: addition of water to the C=C bond | -0.360 | 0.117 | -2.0
- C=C(CF)COC=CN(C)C + bromine (BrBr) → C=C(CF)COC(Br)C(Br)N(C)C: addition of bromine to the C=C bond | -1.407 | -0.909 | 15.4
- C=C(CF)COC=CN(C)C + chlorine (ClCl) → C=C(CF)COC=CN(C)CCl + hydrogen chloride (Cl): chlorination of a saturated carbon | -1.469 | -1.443 | 24.4
- C=C(CF)COC=CN(C)C + bromine (BrBr) → CN(C)C=COCC(Br)(CF)CBr: addition of bromine to the C=C bond | -1.225 | -0.694 | 11.7
- C=C(CF)COC=CN(C)C + hydrogen bromide (Br) → C=C(CF)COCC(Br)N(C)C: addition of hydrogen bromide to the C=C bond | -0.891 | -0.430 | 7.3
- C=C(CF)COC=CN(C)C + hydrogen chloride (Cl) → C=C(CF)COC(Cl)CN(C)C: addition of hydrogen chloride to the C=C bond | -0.677 | -0.209 | 3.5
- C=C(CF)COC=CN(C)C + water (O) → CN(C)C=COCC(CO)CF: addition of water to the C=C bond | -0.422 | 0.083 | -1.4
- C=C(CF)COC=CN(C)C + 1,3-butadiene (C=CC=C) → CN(C)C=COCC1(CF)CC=CCC1: Diels-Alder reaction with 1,3-butadiene | -1.817 | -1.140 | 19.3
- C=C(CF)COC=CN(C)C + hydrogen ([H][H]) → C=C(CF)COCCN(C)C: hydrogenation of the C=C bond | -1.095 | -0.705 | 11.9
- C=C(CN)COC=CBr + bromine (BrBr) → NCC(Br)(CBr)COC=CBr: addition of bromine to the C=C bond | -1.317 | -0.785 | 13.3
- C=C(CN)COC=CBr + chlorine (ClCl) → C=C(COC=CBr)C(N)Cl + hydrogen chloride (Cl): chlorination of a saturated carbon | -1.477 | -1.440 | 24.3
- C=C(CN)COC=CBr + hydrogen chloride (Cl) → C=C(CN)COC=CCl + hydrogen bromide (Br): exchange of bromine for chlorine | 0.075 | 0.064 | -1.1
- C=C(CN)COC=CBr + chlorine (ClCl) → C=C(CN)C(Cl)OC=CBr + hydrogen chloride (Cl): chlorination of a saturated carbon | -1.362 | -1.347 | 22.8
- C=C(CN)COC=CBr + 1,3-butadiene (C=CC=C) → NCC1(COC=CBr)CC=CCC1: Diels-Alder reaction with 1,3-butadiene | -1.762 | -1.093 | 18.5
- C=C(CN)COC=CBr + water (O) → C=C(CN)COC(O)CBr: addition of water to the C=C bond | -0.797 | -0.297 | 5.0
- C=C(CN)COC=CBr + bromine (BrBr) → C=C(CN)COC(Br)C(Br)Br: addition of bromine to the C=C bond | -1.088 | -0.565 | 9.6
- C=C(CN)COC=CBr + hydrogen ([H][H]) → CC(CN)COC=CBr: hydrogenation of the C=C bond | -1.300 | -0.929 | 15.7